**Enthalpies of isomers of C4H7BN2O2, calculated (gas phase, 298.15 K, ±0.19 kcal/mol)**

isomer: ΔH relative to the lowest isomer listed (kcal/mol)
N#C[C@@H]1C[C@@H](B(O)O)N1: 0.0
N#C[C@@H]1C[C@H](B(O)O)N1: 3.6